Enthalpies of homolysis (calculated, gas phase, 298.15 K, from a machine-learned potential, ±2 kJ/mol):

CN(Cc1ccccc1)C(=O)CCO

bond: radicals formed | enthalpy of homolysis (kJ/mol)
C-N: [CH3] + O=C(CCO)[N]Cc1ccccc1 | 382
C-N: C[N]C(=O)CCO + [CH2]c1ccccc1 | 331
C-C: [CH2]N(C)C(=O)CCO + [c]1ccccc1 | 399
C-N: C[N]Cc1ccccc1 + O=[C]CCO | 393
C-C: CN([C]=O)Cc1ccccc1 + [CH2]CO | 373
C-C: [CH2]C(=O)N(C)Cc1ccccc1 + [CH2]O | 364
C-O: [CH2]CC(=O)N(C)Cc1ccccc1 + [OH] | 409
C-H: [CH2]N(Cc1ccccc1)C(=O)CCO + [H] | 389
C-H: CN([CH]c1ccccc1)C(=O)CCO + [H] | 357
C-H: CN(Cc1[c]cccc1)C(=O)CCO + [H] | 471
C-H: CN(Cc1c[c]ccc1)C(=O)CCO + [H] | 471
C-H: CN(Cc1cc[c]cc1)C(=O)CCO + [H] | 472
C-H: CN(Cc1ccccc1)C(=O)[CH]CO + [H] | 405
C-H: CN(Cc1ccccc1)C(=O)C[CH]O + [H] | 396
O-H: CN(Cc1ccccc1)C(=O)CC[O] + [H] | 452

CN(Cc1ccccc1)C(=O)CF

C-N: [CH3] + O=C(CF)[N]Cc1ccccc1 | 378
C-N: C[N]C(=O)CF + [CH2]c1ccccc1 | 330
C-C: [CH2]N(C)C(=O)CF + [c]1ccccc1 | 403
C-N: C[N]Cc1ccccc1 + O=[C]CF | 386
C-C: CN([C]=O)Cc1ccccc1 + [CH2]F | 351
C-F: [CH2]C(=O)N(C)Cc1ccccc1 + [F] | 444
C-H: [CH2]N(Cc1ccccc1)C(=O)CF + [H] | 393
C-H: CN([CH]c1ccccc1)C(=O)CF + [H] | 365
C-H: CN(Cc1[c]cccc1)C(=O)CF + [H] | 471
C-H: CN(Cc1c[c]ccc1)C(=O)CF + [H] | 471
C-H: CN(Cc1cc[c]cc1)C(=O)CF + [H] | 472
C-H: CN(Cc1ccccc1)C(=O)[CH]F + [H] | 397

CN(Cc1ccccc1)C(=O)CO

C-N: [CH3] + O=C(CO)[N]Cc1ccccc1 | 383
C-N: C[N]C(=O)CO + [CH2]c1ccccc1 | 334
C-C: [CH2]N(C)C(=O)CO + [c]1ccccc1 | 401
C-N: C[N]Cc1ccccc1 + O=[C]CO | 399
C-C: CN([C]=O)Cc1ccccc1 + [CH2]O | 355
C-O: [CH2]C(=O)N(C)Cc1ccccc1 + [OH] | 392
C-H: [CH2]N(Cc1ccccc1)C(=O)CO + [H] | 391
C-H: CN([CH]c1ccccc1)C(=O)CO + [H] | 359
C-H: CN(Cc1[c]cccc1)C(=O)CO + [H] | 471
C-H: CN(Cc1c[c]ccc1)C(=O)CO + [H] | 471
C-H: CN(Cc1cc[c]cc1)C(=O)CO + [H] | 472
C-H: CN(Cc1ccccc1)C(=O)[CH]O + [H] | 357
O-H: CN(Cc1ccccc1)C(=O)C[O] + [H] | 459